Effects of one substituent (calculated, isolated molecules, 298.15 K, ±0.02 eV)

Bond dissociation enthalpy:

substituent	molecule	product	bond dissociation enthalpy (eV)
phenoxy	CC(=O)OOC(=O)COc1ccccc1	[CH2]C(=O)OOC(=O)COc1ccccc1 + [H]	4.289
aminomethyl	CC(=O)OOC(=O)CCN	[CH2]C(=O)OOC(=O)CCN + [H]	4.303
H	CC(=O)OOC(C)=O	[CH2]C(=O)OOC(C)=O + [H]	4.304
benzyl	CC(=O)OOC(=O)CCc1ccccc1	[CH2]C(=O)OOC(=O)CCc1ccccc1 + [H]	4.307
propynyl	CC#CCC(=O)OOC(C)=O	[CH2]C(=O)OOC(=O)CC#CC + [H]	4.307
methylthio	CSCC(=O)OOC(C)=O	[CH2]C(=O)OOC(=O)CSC + [H]	4.307
acetyl	CC(=O)CC(=O)OOC(C)=O	[CH2]C(=O)OOC(=O)CC(C)=O + [H]	4.310
acetamido	CC(=O)NCC(=O)OOC(C)=O	[CH2]C(=O)OOC(=O)CNC(C)=O + [H]	4.311

Deprotonation enthalpy:

substituent	molecule	product	deprotonation enthalpy (eV)
nitroamino	COC(=O)CNC(=O)CN[N+](=O)[O-]	COC(=O)C[N-]C(=O)CN[N+](=O)[O-]	14.683
carbamoyl	COC(=O)CNC(=O)CC(N)=O	COC(=O)C[N-]C(=O)CC(N)=O	14.911
trifluoromethyl	COC(=O)CNC(=O)CC(F)(F)F	COC(=O)C[N-]C(=O)CC(F)(F)F	15.026
formyl	COC(=O)CNC(=O)CC=O	COC(=O)C[N-]C(=O)CC=O	15.054
hydroxymethyl	COC(=O)CNC(=O)CCO	COC(=O)C[N-]C(=O)CCO	15.126
methoxycarbonyl	COC(=O)CNC(=O)CC(=O)OC	COC(=O)C[N-]C(=O)CC(=O)OC	15.238
isopropyl	COC(=O)CNC(=O)CC(C)C	COC(=O)C[N-]C(=O)CC(C)C	15.392
cyclopropyl	COC(=O)CNC(=O)CC1CC1	COC(=O)C[N-]C(=O)CC1CC1	15.404

substituent	molecule	product	deprotonation enthalpy (eV)
2-thienyl	C#CCC(O)CC(=O)Cc1cccs1	C#CCC([O-])CC(=O)Cc1cccs1	15.339
ethynyl	C#CCC(=O)CC(O)CC#C	C#CCC(=O)CC([O-])CC#C	15.392
acetoxy	C#CCC(O)CC(=O)COC(C)=O	C#CCC([O-])CC(=O)COC(C)=O	15.594
2-oxopropyl	C#CCC(O)CC(=O)CCC(C)=O	C#CCC([O-])CC(=O)CCC(C)=O	15.596
methyl	C#CCC(O)CC(=O)CC	C#CCC([O-])CC(=O)CC	15.665
H	C#CCC(O)CC(C)=O	C#CCC([O-])CC(C)=O	15.675